Bonds broken and formed (computed, gas phase, 298.15 K, bond dissociation enthalpies in kJ/mol, from a machine-learned potential, ±3 kJ/mol)

CC(=O)Nc1ccc(C(F)(F)F)cc1 + C → CF + CC(=O)Nc1ccc(C(F)F)cc1; broken F-C in CC(=O)Nc1ccc(C(F)(F)F)cc1 500.1, C-H in C 438.0; formed F-C in CF 461.5, C-H in CC(=O)Nc1ccc(C(F)F)cc1 392.1; ΔH 938.1 - 853.6 = 84.5 kJ/mol